Enthalpies of isomers, computed (gas phase, 298.15 K):

C9H9N7O3 (±0.3 kcal/mol)

| isomer | enthalpy above the lowest of these (kcal/mol) |
| --- | --- |
| COC(=O)COc1cnnn1/C=N/c1cnncn1 | 0.0 |
| COC(=O)COc1cnnn1/C=N\c1cnncn1 | 2.2 |

C8H13FO2 (±0.2 kcal/mol)

| isomer | enthalpy above the lowest of these (kcal/mol) |
| --- | --- |
| C=C[C@H](CCO)OC/C=C\F | 0.0 |
| C=C[C@H](CCO)OC/C=C/F | 0.8 |

C11H9F3OS (±0.3 kcal/mol)

| isomer | enthalpy above the lowest of these (kcal/mol) |
| --- | --- |
| O=C[C@H](S)/C=C/c1ccc(C(F)(F)F)cc1 | 0.0 |
| O=C[C@H](S)/C=C\c1ccc(C(F)(F)F)cc1 | 1.1 |

C10H9F3O2 (±0.7 kcal/mol)

| isomer | enthalpy above the lowest of these (kcal/mol) |
| --- | --- |
| O=C(O)c1cccc(CCC(F)(F)F)c1 | 0.0 |
| O=C(O)CCc1cccc(C(F)(F)F)c1 | 4.2 |
| COC(=O)c1cccc(CC(F)(F)F)c1 | 11.0 |
| CCOC(=O)c1cccc(C(F)(F)F)c1 | 12.1 |
| Cc1cccc(C(=O)OCC(F)(F)F)c1 | 12.6 |
| O=C(CCO)c1cccc(C(F)(F)F)c1 | 23.3 |
| COc1cccc(C(=O)CC(F)(F)F)c1 | 31.0 |
| COCC(=O)c1cccc(C(F)(F)F)c1 | 37.9 |
| OC/C=C/c1cccc(OC(F)(F)F)c1 | 40.2 |
| COc1cccc(/C=C\OC(F)(F)F)c1 | 45.4 |
| CO/C=C/c1cccc(OC(F)(F)F)c1 | 45.6 |
| FC(F)(F)OCc1cccc([C@H]2CO2)c1 | 51.6 |

C7H13NO4 (±0.2 kcal/mol)

| isomer | enthalpy above the lowest of these (kcal/mol) |
| --- | --- |
| CO[C@]1(C(=O)O)NCCC[C@@H]1O | 0.0 |
| CO[C@]1(C(=O)O)NCCC[C@H]1O | 1.7 |

C6H11Cl (±0.17 kcal/mol)

| isomer | enthalpy above the lowest of these (kcal/mol) |
| --- | --- |
| CC/C=C/CCCl | 0.0 |
| CC/C=C\CCCl | 1.1 |

C8H11NO3 (±0.5 kcal/mol)

| isomer | enthalpy above the lowest of these (kcal/mol) |
| --- | --- |
| CC(=O)C/C=C/[C@H](C=O)C(N)=O | 0.0 |
| C=C(C)CC(=O)C(=O)CC(N)=O | 0.4 |
| COC(=O)[C@H]1C=C(NC(C)=O)C1 | 11.1 |
| C=CC/C=N/OC(=O)CC(C)=O | 44.3 |

C5H9NO2S (±0.4 kcal/mol)

| isomer | enthalpy above the lowest of these (kcal/mol) |
| --- | --- |
| CS[C@H]1C[C@H](N)OC1=O | 0.0 |
| O=C1C[C@H](S)CN1CO | 2.7 |
| CSN1C[C@H](O)CC1=O | 12.6 |
| O=C1C[C@H](O)CCN1S | 14.0 |
| O=C1C[C@H](CO)CN1S | 15.7 |
| CO[C@H]1CC(=O)N(S)C1 | 25.5 |
| CS[C@H]1CC(=O)N(O)C1 | 38.6 |
| CON1C[C@H](S)CC1=O | 47.7 |